## Bond lengths and angles (calculated, isolated molecules, atoms numbered as in the SMILES, hydrogens last)

### CSCC(=O)c1cccc(F)c1

bond: length (Å)
C1-S2: 1.801
S2-C3: 1.810
C3-C4: 1.509
C4=O5: 1.216
C4-C6: 1.495
C6:C7: 1.395
C7:C8: 1.390
C8:C9: 1.389
C9:C10: 1.385
C10-F11: 1.342
C10:C12: 1.378
C12:C6: 1.396
C1-H13: 1.087
C1-H14: 1.087
C1-H15: 1.087
C3-H16: 1.088
C3-H17: 1.088
C7-H18: 1.079
C8-H19: 1.080
C9-H20: 1.080
C12-H21: 1.080

angle: value (degrees)
C1-S2-C3: 99.5
S2-C3-C4: 110.0
C3-C4-O5: 119.6
C3-C4-C6: 119.6
O5-C4-C6: 120.7
C4-C6-C7: 122.8
C4-C6-C12: 117.2
C7-C6-C12: 119.9
C6-C7-C8: 120.1
C7-C8-C9: 120.4
C8-C9-C10: 118.4
C9-C10-F11: 118.5
C9-C10-C12: 122.5
F11-C10-C12: 119.0

### CSCC(=O)c1cccc([N+](=O)[O-])c1

bond: length (Å)
C1-S2: 1.801
S2-C3: 1.811
C3-C4: 1.508
C4=O5: 1.215
C4-C6: 1.497
C6:C7: 1.397
C7:C8: 1.388
C8:C9: 1.390
C9:C10: 1.386
C10-N11: 1.470
N11=O12: 1.222
N11-O13: 1.222
C10:C14: 1.385
C14:C6: 1.393
C1-H15: 1.087
C1-H16: 1.087
C1-H17: 1.087
C3-H18: 1.088
C3-H19: 1.088
C7-H20: 1.080
C8-H21: 1.080
C9-H22: 1.078
C14-H23: 1.078

angle: value (degrees)
C1-S2-C3: 99.3
S2-C3-C4: 109.5
C3-C4-O5: 120.1
C3-C4-C6: 119.5
O5-C4-C6: 120.4
C4-C6-C7: 118.0
C4-C6-C14: 122.4
C7-C6-C14: 119.6
C6-C7-C8: 120.7
C7-C8-C9: 120.2
C8-C9-C10: 118.3
C9-C10-N11: 118.8
C9-C10-C14: 122.7
N11-C10-C14: 118.5

### CSCC(=O)c1ccccc1

bond: length (Å)
C1-S2: 1.801
S2-C3: 1.811
C3-C4: 1.510
C4=O5: 1.217
C4-C6: 1.493
C6:C7: 1.397
C7:C8: 1.387
C8:C9: 1.392
C9:C10: 1.390
C10:C11: 1.390
C11:C6: 1.395
C1-H12: 1.087
C1-H13: 1.087
C1-H14: 1.087
C3-H15: 1.088
C3-H16: 1.088
C7-H17: 1.080
C8-H18: 1.080
C9-H19: 1.081
C10-H20: 1.081
C11-H21: 1.080

angle: value (degrees)
C1-S2-C3: 99.3
S2-C3-C4: 109.9
C3-C4-O5: 119.3
C3-C4-C6: 119.7
O5-C4-C6: 121.0
C4-C6-C7: 117.8
C4-C6-C11: 122.7
C7-C6-C11: 119.5
C6-C7-C8: 120.3
C7-C8-C9: 120.0
C8-C9-C10: 120.0
C9-C10-C11: 120.1
C10-C11-C6: 120.2

### CSc1cccc(C(=O)CC(=O)O)c1

bond: length (Å)
C1-S2: 1.795
S2-C3: 1.755
C3:C4: 1.403
C4:C5: 1.384
C5:C6: 1.393
C6:C7: 1.392
C7-C8: 1.486
C8=O9: 1.223
C8-C10: 1.512
C10-C11: 1.527
C11=O12: 1.200
C11-O13: 1.329
C7:C14: 1.399
C14:C3: 1.389
C1-H15: 1.087
C1-H16: 1.087
C1-H17: 1.087
C4-H18: 1.082
C5-H19: 1.080
C6-H20: 1.079
C10-H21: 1.090
C10-H22: 1.091
O13-H23: 0.980
C14-H24: 1.079

angle: value (degrees)
C1-S2-C3: 102.5
S2-C3-C4: 116.6
S2-C3-C14: 124.4
C4-C3-C14: 119.1
C3-C4-C5: 120.6
C4-C5-C6: 120.4
C5-C6-C7: 119.3
C6-C7-C8: 122.2
C6-C7-C14: 120.3
C8-C7-C14: 117.5
C7-C8-O9: 120.2
C7-C8-C10: 118.2
O9-C8-C10: 121.6
C8-C10-C11: 119.5

### CSc1cccc(C(=O)CC(F)(F)F)c1

bond: length (Å)
C1-S2: 1.795
S2-C3: 1.755
C3:C4: 1.403
C4:C5: 1.384
C5:C6: 1.393
C6:C7: 1.392
C7-C8: 1.492
C8=O9: 1.211
C8-C10: 1.520
C10-C11: 1.507
C11-F12: 1.332
C11-F13: 1.332
C11-F14: 1.345
C7:C15: 1.398
C15:C3: 1.389
C1-H16: 1.087
C1-H17: 1.087
C1-H18: 1.087
C4-H19: 1.082
C5-H20: 1.081
C6-H21: 1.080
C10-H22: 1.090
C10-H23: 1.090
C15-H24: 1.079

angle: value (degrees)
C1-S2-C3: 102.6
S2-C3-C4: 116.5
S2-C3-C15: 124.4
C4-C3-C15: 119.2
C3-C4-C5: 120.5
C4-C5-C6: 120.4
C5-C6-C7: 119.4
C6-C7-C8: 122.5
C6-C7-C15: 120.3
C8-C7-C15: 117.2
C7-C8-O9: 121.5
C7-C8-C10: 117.0
O9-C8-C10: 121.4
C8-C10-C11: 114.1

### CSc1cccc(C(=O)CCN)c1

bond: length (Å)
C1-S2: 1.795
S2-C3: 1.757
C3:C4: 1.402
C4:C5: 1.384
C5:C6: 1.393
C6:C7: 1.392
C7-C8: 1.495
C8=O9: 1.217
C8-C10: 1.513
C10-C11: 1.517
C11-N12: 1.461
C7:C13: 1.398
C13:C3: 1.389
C1-H14: 1.087
C1-H15: 1.087
C1-H16: 1.087
C4-H17: 1.082
C5-H18: 1.081
C6-H19: 1.080
C10-H20: 1.093
C10-H21: 1.092
C11-H22: 1.095
C11-H23: 1.090
N12-H24: 1.011
N12-H25: 1.012
C13-H26: 1.079

angle: value (degrees)
C1-S2-C3: 102.5
S2-C3-C4: 116.5
S2-C3-C13: 124.3
C4-C3-C13: 119.2
C3-C4-C5: 120.4
C4-C5-C6: 120.4
C5-C6-C7: 119.5
C6-C7-C8: 122.2
C6-C7-C13: 120.1
C8-C7-C13: 117.7
C7-C8-O9: 120.3
C7-C8-C10: 118.6
O9-C8-C10: 121.0
C8-C10-C11: 112.6